**Computed enthalpies of isomers (isolated molecules, 298.15 K)**

C10H10F4O3 (±3 kJ/mol):

isomer: relative enthalpy (kJ/mol)
O[C@H](COC(F)(F)F)[C@@H](O)c1ccc(F)cc1: 0.0
Fc1ccc(COCOCOC(F)(F)F)cc1: 61.6

C12H17NO2 (±3 kJ/mol):

CC(=O)NC[C@@H](CO)c1ccc(C)cc1: 0.0
CC(=O)O[C@@H](CN)Cc1ccc(C)cc1: 12.6
O=C(CCCO)NCCc1ccccc1: 16.3
CC(=O)OC[C@@H](N)CCc1ccccc1: 26.0
C[C@@H](CCN)OC(=O)Cc1ccccc1: 31.4
COC(=O)c1cccc(NCC(C)C)c1: 34.9
O=CN(CCCO)CCc1ccccc1: 56.8
CN(C)CC(=O)OCCc1ccccc1: 94.4
CO/C(CCO)=N/CCc1ccccc1: 124.4
COc1ccc(C[C@@H](CN)CC=O)cc1: 138.4
C=CCC(OC)(OC)c1ccc(N)cc1: 177.2
CC(C)(C)/C(COc1ccccc1)=N/O: 239.0

C9H8O3 (±0.9 kJ/mol):

C#C/C(=C\C=C)C(=O)CC(=O)O: 0.0
C#C/C(=C/C=C)C(=O)CC(=O)O: 12.8

C14H21N5O4 (±1.4 kJ/mol):

CO[C@@H]1CO[C@](C#N)(N(c2nnco2)C(C)(C)C)[C@@H]1NC(C)=O: 0.0
CO[C@@H]1CO[C@@](C#N)(N(c2nnco2)C(C)(C)C)[C@@H]1NC(C)=O: 0.4
CO[C@@H]1CO[C@@](C#N)(N(c2nnco2)C(C)(C)C)[C@H]1NC(C)=O: 3.2
CO[C@@H]1CO[C@](C#N)(N(c2nnco2)C(C)(C)C)[C@H]1NC(C)=O: 7.1